Computed geometry (isolated molecules, Å, at the energy minimum)

25
C11H12O2
H -0.0173 4.8947 1.6739
C -0.4907 -3.9080 0.5882
H -0.9295 -1.4019 1.5871
C 0.8389 0.2795 -1.4678
H 0.3084 -3.5657 -1.3132
H 1.3093 0.7718 -2.3084
H 1.8624 1.2077 0.1565
C -0.4109 -1.6779 -0.5382
C 0.2230 2.4059 -0.3459
C 0.2896 -0.9228 -1.6253
H -1.2793 4.3778 0.5202
C -1.1243 -4.5810 1.3622
H 0.0761 0.7638 1.8920
C -0.4385 -0.9180 0.7518
C 0.8316 1.0241 -0.1693
C 0.1205 0.2784 0.9266
O -0.3089 2.8162 -1.3433
H 0.3376 -1.4016 -2.5966
H 1.2684 -2.9227 0.0110
O 0.3609 3.1315 0.7764
H -1.6758 -5.1827 2.0408
H -1.4432 -1.8673 -0.8528
C 0.2470 -3.0618 -0.3469
H 0.2558 5.0174 -0.0874
C -0.2109 4.4426 0.7081

Structure: C#CC[C@H]1C=C[C@H](C(=O)OC)C=C1

28
C12H16
C 1.6320 -1.3864 -2.7081
H -0.9046 -1.3091 -1.4028
H -2.4861 1.9798 0.8812
H 1.6081 -2.0360 -0.0262
C -0.8710 0.6651 1.4517
H 2.6017 0.2627 -1.7687
C -2.1175 1.5096 1.7944
H 2.5706 -1.8641 -2.9888
C 1.8359 -0.4740 -1.5048
C -3.1825 0.7162 2.4029
C -0.5791 -0.5276 -0.7269
H 2.4809 -0.6241 0.5648
C 0.5581 0.3375 -1.1818
H -2.0184 -1.0593 0.6982
H 0.2644 0.8162 -2.1250
C -1.2031 -0.3926 0.4440
H 1.6448 2.1146 -0.4566
H -4.7989 -0.5661 3.3418
C 2.3304 -1.2666 -0.3022
H 0.5210 2.3698 1.6443
H 1.2642 -0.8304 -3.5712
H -0.5613 0.1796 2.3844
H -1.8324 2.3107 2.4788
H 3.2756 -1.7583 -0.5320
H 0.9165 -2.1783 -2.4850
C -4.0375 0.0288 2.9028
C 0.8547 1.4209 -0.1900
C 0.2337 1.5613 0.9810

Structure: C#CC[C@H]1C=C[C@H](C(C)C)C=C1

23
C10H11NO
C -0.9672 -1.0330 0.9583
H 2.5719 -0.5427 -0.6207
H 0.0031 0.9504 -1.5167
C 1.3394 -0.1058 1.0108
H 0.1706 1.7123 2.7002
C 0.5981 -1.4808 -0.9396
C -0.8091 2.0073 0.8807
C -0.5387 1.1858 2.0592
C -1.0378 2.7015 -0.0787
H -0.1856 0.8302 -3.2345
N 0.1338 0.4328 -2.3699
C 0.0255 -0.2112 1.7219
H -1.4623 1.0712 2.6289
H 1.0007 -2.4768 -1.1360
O 0.3032 -1.6131 -3.3271
H 2.1151 0.4682 1.5050
C 1.5953 -0.6681 -0.1699
H 0.1959 -0.6908 2.6929
H -1.9439 -1.1608 1.4106
H -1.2511 3.3280 -0.9092
C -0.7132 -1.6060 -0.2173
C 0.3353 -0.9078 -2.3375
H -1.4793 -2.1906 -0.7111

Structure: C#CC[C@H]1C=C[C@@H](C(N)=O)C=C1

23
C10H11NO
H 1.0457 0.3643 -3.0091
H 0.3279 0.4730 2.7188
H -1.1572 1.7375 -0.2185
H 1.1065 -2.6670 0.4044
C -1.1418 -0.0602 0.8544
H -2.0253 0.2112 1.4196
C -0.5294 -1.3941 1.1561
C -0.0503 -1.5452 2.6048
C 1.1194 -0.8467 -0.6403
H -0.6099 -0.0948 -2.6427
C 0.1734 0.6279 -2.4088
N 0.3030 -0.3920 3.2253
H -1.2773 -2.1829 1.0439
H 1.9758 -1.1359 -1.2387
C 0.6395 -1.7010 0.2625
C 0.5360 0.5065 -0.9124
H -0.9493 4.0705 -3.2933
H 0.7465 -0.4566 4.1231
C -0.6578 0.7907 -0.0520
H 1.2984 1.2693 -0.7177
O 0.0278 -2.6353 3.1355
C -0.6307 3.0896 -3.0419
C -0.2710 1.9710 -2.7728

Structure: C#CC[C@H]1C=C[C@H](C(N)=O)C=C1